Relaxed molecules, calculated positions (Å). Atoms in no particular order

atom x y z
H1 0.857 0.593 1.718
H2 0.948 0.214 -3.931
H3 -0.940 -0.288 3.088
C4 0.354 0.256 0.819
O5 -0.481 -0.387 -1.968
C6 -0.914 -0.421 0.977
H7 -2.389 -1.131 2.310
H8 -1.422 -0.759 0.087
F9 2.170 1.156 -0.296
C10 0.554 0.179 -1.710
S11 1.721 0.698 -2.951
C12 0.986 0.514 -0.334
C13 -1.443 -0.625 2.191

Bonds of each atom but hydrogen, with their lengths:
C4: H1 1.084, C6 1.446, C12 1.340
O5: C10 1.208
C6: C4 1.446, H8 1.079, C13 1.340
F9: C12 1.347
C10: O5 1.208, S11 1.781, C12 1.481
S11: H2 1.339, C10 1.781
C12: C4 1.340, F9 1.347, C10 1.481
C13: H3 1.082, C6 1.340, H7 1.079

Double bonds: C4=C12, O5=C10, C6=C13

C4=C12 E: C6 and F9 on opposite sides

SMILES: C=C/C=C(/F)C(=O)S

Atoms in the order of the SMILES: C13, C6, C4, C12, F9, C10, O5, S11


atom x y z
C1 0.308 -0.625 0.753
H2 4.061 -1.925 0.194
C3 -1.370 -0.513 2.614
H4 0.436 0.541 2.619
O5 0.431 3.336 -1.150
H6 -2.287 2.375 -2.429
H7 0.980 0.187 -1.115
O8 -1.570 3.005 -2.318
C9 -3.062 0.137 -1.161
C10 1.626 -1.358 0.946
H11 0.414 4.144 -1.667
C12 0.476 0.548 -0.217
C13 -1.747 0.263 -1.349
H14 1.134 1.295 0.233
H15 3.528 -2.955 -1.153
H16 -2.032 -1.195 2.095
H17 -1.693 -0.137 3.574
H18 -1.375 1.500 0.319
H19 3.167 -3.425 0.523
H20 1.503 -2.168 1.676
C21 -0.852 1.206 -0.602
H22 -1.270 -0.330 -2.126
C23 -0.203 -0.154 2.080
H24 -3.573 0.696 -0.386
H25 2.386 -0.667 1.339
C26 3.264 -2.581 -0.168
O27 2.048 -1.883 -0.293
H28 -0.409 -1.337 0.335
B29 -0.658 2.560 -1.405
H30 -3.656 -0.538 -1.762

Bonds of each atom but hydrogen, with their lengths:
C1: C10 1.520, C12 1.531, C23 1.498, H28 1.094
C3: H16 1.083, H17 1.080, C23 1.333
O5: H11 0.959, B29 1.361
O8: H6 0.961, B29 1.365
C9: C13 1.334, H24 1.084, H30 1.082
C10: C1 1.520, H20 1.097, H25 1.100, O27 1.410
C12: C1 1.531, H7 1.091, H14 1.092, C21 1.531
C13: C9 1.334, C21 1.499, H22 1.088
C21: C12 1.531, C13 1.499, H18 1.099, B29 1.586
C23: C1 1.498, C3 1.333, H4 1.087
C26: H2 1.094, H15 1.086, H19 1.095, O27 1.408
O27: C10 1.410, C26 1.408
B29: O5 1.361, O8 1.365, C21 1.586

Double bonds: C3=C23, C9=C13

C1 [C@H]: H28, C10, C12 anticlockwise seen from C23
C21 [C@H]: H18, C13, B29 anticlockwise seen from C12

SMILES: C=C[C@H](COC)C[C@H](C=C)B(O)O

Atoms in the order of the SMILES: C3, C23, C1, C10, O27, C26, C12, C21, C13, C9, B29, O5, O8


atom x y z
C1 -0.892 1.745 -2.274
C2 -1.352 -0.135 1.950
C3 0.724 0.292 0.853
H4 -0.767 -2.630 1.503
H5 1.386 0.276 1.733
H6 0.304 1.296 0.784
H7 0.593 -1.918 2.397
Cl8 1.611 -0.408 -3.073
H9 -0.196 -0.480 -1.576
H10 1.985 -0.976 -0.378
F11 -1.118 1.150 -3.443
N12 -0.380 -0.645 0.999
O13 0.343 1.501 -1.792
F14 -1.846 1.329 -1.435
C15 0.696 0.136 -1.641
H16 -1.734 0.825 1.604
H17 -0.921 0.000 2.954
H18 -2.186 -0.830 2.027
H19 2.366 0.735 -0.476
H20 0.772 -2.375 0.691
F21 -1.014 3.049 -2.428
C22 0.083 -1.956 1.422
C23 1.547 0.019 -0.399

Bonds of each atom but hydrogen, with their lengths:
C1: F11 1.331, O13 1.348, F14 1.337, F21 1.319
C2: N12 1.452, H16 1.090, H17 1.101, H18 1.088
C3: H5 1.101, H6 1.090, N12 1.455, C23 1.523
Cl8: C15 1.784
F11: C1 1.331
N12: C2 1.452, C3 1.455, C22 1.453
O13: C1 1.348, C15 1.418
F14: C1 1.337
C15: Cl8 1.784, H9 1.086, O13 1.418, C23 1.510
F21: C1 1.319
C22: H4 1.088, H7 1.101, N12 1.453, H20 1.088
C23: C3 1.523, H10 1.087, C15 1.510, H19 1.091

C15 [C@H]: H9, Cl8, O13 anticlockwise seen from C23

SMILES: CN(C)CC[C@H](Cl)OC(F)(F)F

Atoms in the order of the SMILES: C2, N12, C22, C3, C23, C15, Cl8, O13, C1, F11, F21, F14


atom x y z
C1 1.642 1.425 -0.699
C2 1.464 0.353 0.372
H3 2.210 -0.431 0.238
C4 0.089 -0.249 0.320
C5 0.728 -1.635 2.179
H6 0.237 -2.408 2.759
N7 -0.753 0.138 -0.541
C8 -2.048 -0.500 -0.523
F9 -2.378 -0.093 -2.824
F10 -3.095 1.401 -1.449
H11 1.007 -0.814 2.836
H12 0.910 2.219 -0.567
H13 1.642 0.782 1.359
H14 -1.980 -1.574 -0.702
N15 4.064 2.410 -0.552
F16 -4.114 -0.493 -1.610
H17 1.615 -2.048 1.704
O18 -0.233 -1.219 1.210
C19 2.990 1.989 -0.633
H20 -2.569 -0.352 0.425
C21 -2.906 0.090 -1.612
H22 1.474 1.006 -1.688

Bonds of each atom but hydrogen, with their lengths:
C1: C2 1.526, H12 1.088, C19 1.463, H22 1.087
C2: C1 1.526, H3 1.090, C4 1.502, H13 1.091
C4: C2 1.502, N7 1.265, O18 1.355
C5: H6 1.084, H11 1.088, H17 1.088, O18 1.427
N7: C4 1.265, C8 1.444
C8: N7 1.444, H14 1.091, H20 1.092, C21 1.507
F9: C21 1.335
F10: C21 1.335
N15: C19 1.156
F16: C21 1.341
O18: C4 1.355, C5 1.427
C19: C1 1.463, N15 1.156
C21: C8 1.507, F9 1.335, F10 1.335, F16 1.341

Double bond: C4=N7
Triple bond: N15#C19

C4=N7 Z: O18 and C8 on the same side

SMILES: CO/C(CCC#N)=N\CC(F)(F)F

Atoms in the order of the SMILES: C5, O18, C4, C2, C1, C19, N15, N7, C8, C21, F10, F9, F16